# Reaction energies, computed (gas phase, 298.15 K, machine-learned potential, ±0.8 kcal/mol)

reaction: reaction enthalpy (kcal/mol) | ΔG (kcal/mol)
CC(C)COC(=O)CS + C ⇌ CC + CCCOC(=O)CS: 4.6 | 3.5
CC(C)COC(=O)CS + O ⇌ CC(C)CO + O=C(O)CS: 5.4 | 3.5
CC(C)COC(=O)CS(C)(=O)=O + O ⇌ CC(C)CO + CS(=O)(=O)CC(=O)O: 6.9 | 4.6
CC(C)COC(=O)CS(C)(=O)=O + ClCl ⇌ CC(C)COC(=O)C(Cl)S(C)(=O)=O + Cl: -22.3 | -21.7
CC(C)COC(=O)Cc1ccccc1 + C ⇌ CC(C)COC=O + CCc1ccccc1: 9.5 | 6.4
CC(C)COC(=O)Cc1ccccc1 + ClCl ⇌ CC(CCl)COC(=O)Cc1ccccc1 + Cl: -28.9 | -27.9
CC(C)COC(=O)Cc1cccs1 + O[N+](=O)[O-] ⇌ CC(C)COC(=O)Cc1cc([N+](=O)[O-])cs1 + O: -28.9 | -27.2
CC(C)COC(=O)Cc1cccs1 + C ⇌ CC(C)C + COC(=O)Cc1cccs1: 6.4 | 4.2